Reaction enthalpies from bond strengths, calculated (isolated molecules, 298.15 K, bond dissociation enthalpies in kcal/mol, from a machine-learned potential, ±0.6 kcal/mol)

O=CCC(CCO)OC(F)(F)F + CCl -> COC(F)(F)F + O=CCC(Cl)CCO
Broken: O-C in O=CCC(CCO)OC(F)(F)F 97.9, C-Cl in CCl 83.6
Formed: O-C in COC(F)(F)F 97.3, C-Cl in O=CCC(Cl)CCO 82.5
ΔH = 181.5 - 179.8 = 1.7 kcal/mol